Proton affinities (calculated, isolated molecules, 298.15 K, ±0.5 kcal/mol)

**FC1NCCC2CCC21**

| ion formed | atom | proton affinity (kcal/mol) |
| --- | --- | --- |
| FC1[NH2+]CCC2CCC21 | N | 219.6 |

**FC1OCCS1**

| ion formed | atom | proton affinity (kcal/mol) |
| --- | --- | --- |
| FC1OCC[SH+]1 | S | 188.2 |
| FC1[OH+]CCS1 | O | 178.0 |

**FC1SC2CCCC12**

| ion formed | atom | proton affinity (kcal/mol) |
| --- | --- | --- |
| FC1[SH+]C2CCCC12 | S | 193.8 |

**FCC1(S)CCC1**

| ion formed | atom | proton affinity (kcal/mol) |
| --- | --- | --- |
| FCC1([SH2+])CCC1 | S | 191.3 |

**FCCSC1CC1**

| ion formed | atom | proton affinity (kcal/mol) |
| --- | --- | --- |
| FCC[SH+]C1CC1 | S | 200.9 |

**FCNc1ncn[nH]1**

| ion formed | atom | proton affinity (kcal/mol) |
| --- | --- | --- |
| FCNc1[nH]nc[nH+]1 | N | 217.4 |
| FCNc1nc[nH+][nH]1 | N | 211.9 |
| FC[NH2+]c1ncn[nH]1 | N | 188.1 |

**FCOc1cccnn1**

| ion formed | atom | proton affinity (kcal/mol) |
| --- | --- | --- |
| FCOc1ccc[nH+]n1 | N | 218.4 |
| FCOc1cccn[nH+]1 | N | 216.2 |
| FC[OH+]c1cccnn1 | O | 170.2 |